Calculated enthalpies of isomers (gas phase, 298.15 K)

C14H12ClN3O3 (±0.9 kcal/mol)

| isomer | enthalpy above the lowest of these (kcal/mol) |
| --- | --- |
| C#CCc1cc(Oc2ccc(CCN)nc2C(=O)Cl)no1 | 52.5 |
| O=C(Oc1onc2c1CC[C@H]2Cl)N1CCc2cccnc21 | 0.0 |

CH5OP (±0.17 kcal/mol)

| isomer | enthalpy above the lowest of these (kcal/mol) |
| --- | --- |
| OCP | 23.2 |
| C[P@H]O | 0.0 |

C9H16O2Si (±0.2 kcal/mol)

| isomer | enthalpy above the lowest of these (kcal/mol) |
| --- | --- |
| C[Si](C)(C)/C=C\[C@H](C=O)[C@@H]1CO1 | 1.6 |
| C[Si](C)(C)/C=C\[C@H](C=O)[C@H]1CO1 | 1.3 |
| C[Si](C)(C)/C=C/[C@H](C=O)[C@@H]1CO1 | 0.2 |
| C[Si](C)(C)/C=C/[C@H](C=O)[C@H]1CO1 | 0.0 |

C10H13N3O (±0.6 kcal/mol)

| isomer | enthalpy above the lowest of these (kcal/mol) |
| --- | --- |
| [N-]=[N+]=NC[C@H](O)CCc1ccccc1 | 31.9 |
| COc1nc2ccc(N(C)C)cc2[nH]1 | 0.0 |